# Calculated heats of reaction (gas phase, 298.15 K, ±2 to 4 kJ/mol)

| reaction | type | ΔH (kJ/mol) |
| --- | --- | --- |
| COC(C)(Cc1ccccc1)OC + ClCl (chlorine) → COC(C)(Cc1ccccc1)OCCl + Cl (hydrogen chloride) | chlorination of a saturated carbon | -131.2 |
| COC(C)(Cc1ccccc1)OC + C (methane) → CCc1ccccc1 (ethylbenzene) + COC(C)OC | exchange of groups with methane | 28.2 |
| C=CC(CC(=O)O)OC=Cc1ccc(OC)cc1 + C (methane) → C=C (ethylene) + COc1ccc(C=COC(C)CC(=O)O)cc1 | exchange of groups with methane | 20.6 |
| C=CC(CC(=O)O)OC=Cc1ccc(OC)cc1 + [H][H] (hydrogen) → CCC(CC(=O)O)OC=Cc1ccc(OC)cc1 | hydrogenation of the C=C bond | -124.7 |
| COCC1CC(=O)OC1=O + ClCl (chlorine) → O=C1CC(COCCl)C(=O)O1 + Cl (hydrogen chloride) | chlorination of a saturated carbon | -132.6 |
| COCC1CC(=O)OC1=O + ClCl (chlorine) → COCC1(Cl)CC(=O)OC1=O + Cl (hydrogen chloride) | chlorination of a saturated carbon | -102.2 |
| N#Cc1cc(C2CC2)cc(S)n1 + O[N+](=O)[O-] (nitric acid) → N#Cc1cc(C2CC2)c([N+](=O)[O-])c(S)n1 + O (water) | nitration of the aromatic ring with nitric acid | -89.1 |
| N#Cc1cc(C2CC2)cc(S)n1 + O (water) → NC(=O)c1cc(C2CC2)cc(S)n1 | addition of water to the C≡N bond | -100.0 |
| COC=CC#N + O (water) → COCC(O)C#N | addition of water to the C=C bond | -4.2 |
| COC=CC#N + BrBr (bromine) → COC(Br)C(Br)C#N | addition of bromine to the C=C bond | -73.8 |
| CC(=O)CC1=NOCC1 + C (methane) → CC(C)=O (acetone) + CC1=NOCC1 | exchange of groups with methane | 7.4 |
| CC(=O)CC1=NOCC1 + CN (methylamine) → CN=C(C)CC1=NOCC1 + O (water) | imine formation with methylamine | -3.1 |
| O=[N+]([O-])C1CCN(Cc2ccccc2)CC1 + O[N+](=O)[O-] (nitric acid) → O=[N+]([O-])c1ccc(CN2CCC([N+](=O)[O-])CC2)cc1 + O (water) | nitration of the aromatic ring with nitric acid | -127.3 |
| O=[N+]([O-])C1CCN(Cc2ccccc2)CC1 + ClCl (chlorine) → O=[N+]([O-])C1CCN(C(Cl)c2ccccc2)CC1 + Cl (hydrogen chloride) | chlorination of a saturated carbon | -139.0 |
| COC(=O)NC(=S)NC#N + O (water) → CO (methanol) + N#CNC(=S)NC(=O)O | hydrolysis of the C(=O)-O bond | 23.3 |
| COC(=O)NC(=S)NC#N + O (water) → COC(=O)NC(=S)NC(N)=O | addition of water to the C≡N bond | -145.5 |
| CC(C)C1CC(CN)CCC1=O + NO (hydroxylamine) → CC(C)C1CC(CN)CCC1=NO + O (water) | oxime formation | -43.8 |
| CC(C)C1CC(CN)CCC1=O + O (water) → CC(C)C1CC(CN)CCC1(O)O | hydration of the carbonyl group | -19.9 |
| CCC=CC(=O)CCl + ClCl (chlorine) → CC(Cl)C=CC(=O)CCl + Cl (hydrogen chloride) | chlorination of a saturated carbon | -122.9 |
| CCC=CC(=O)CCl + ClCl (chlorine) → O=C(C=CCCCl)CCl + Cl (hydrogen chloride) | chlorination of a saturated carbon | -115.7 |
| O=[N+]([O-])C1COC(C(F)(F)F)C1 + ClCl (chlorine) → O=[N+]([O-])C1CC(C(F)(F)F)OC1Cl + Cl (hydrogen chloride) | chlorination of a saturated carbon | -126.4 |
| O=[N+]([O-])C1COC(C(F)(F)F)C1 + ClCl (chlorine) → O=[N+]([O-])C1COC(Cl)(C(F)(F)F)C1 + Cl (hydrogen chloride) | chlorination of a saturated carbon | -114.4 |
| OCCC(S)=NO + ClCl (chlorine) → ON=C(S)CC(O)Cl + Cl (hydrogen chloride) | chlorination of a saturated carbon | -141.4 |
| OCCC(S)=NO + [H][H] (hydrogen) → OCCC(S)NO | hydrogenation of the C=N bond | -43.5 |